Calculated deprotonation enthalpies (gas phase, 298.15 K, ±0.5 kcal/mol)

**CS(=O)(=O)OC1CCCC1**

ion formed: atom, deprotonation enthalpy (kcal/mol)
[CH2-]S(=O)(=O)OC1CCCC1: C, 363.6

**CS(=O)(=O)OC1CCCC1Cl**

[CH2-]S(=O)(=O)OC1CCCC1Cl: C, 357.2

**CSC1CCCC1C(C)=O**

CSC1CCC[C-]1C(C)=O: C, 359.4
[CH2-]C(=O)C1CCCC1SC: C, 360.4

**CSC1CCCC1C(N)=O**

CSC1CCCC1C([NH-])=O: N, 355.1
CSC1CCC[C-]1C(N)=O: C, 365.2

**CSC1CCCC1C=O**

CSC1CCC[C-]1C=O: C, 355.6

**CSC1CCCC1CN**

CSC1CCCC1C[NH-]: N, 390.9

**CSC1CCCC1CO**

CSC1CCCC1C[O-]: O, 367.3